Geometry (calculated, gas phase, Å, at the energy minimum):

**Nc1cccc([N+](=O)[O-])c1C#C[C@H]1CC[C@@H](NC[C@@H]2CCOC2)S1, C17H21N3O3S**

45
C17H21N3O3S
H 2.56 1.65 3.94
H -0.42 1.97 1.37
C -1.20 1.60 2.05
C -3.15 -0.45 -1.31
H 0.48 1.67 5.02
H -2.50 -1.15 -0.79
H 1.72 0.10 0.52
H 0.61 -0.78 3.80
S -1.90 1.96 -1.11
H -1.35 0.60 3.93
H 1.94 2.52 2.53
C 1.37 -1.20 -2.51
N 1.55 -2.27 -4.74
C 0.38 1.94 3.97
N -2.13 0.71 1.37
O 2.02 -3.22 -5.35
C 3.88 -2.25 -1.85
C 1.72 1.73 3.25
H -2.81 0.84 -3.03
O 0.66 -1.54 -5.16
H 0.10 -0.80 2.10
C 0.41 -0.16 2.92
C -2.89 1.35 0.33
C -0.57 0.96 3.27
C 0.06 -0.67 -2.71
H -1.78 2.47 2.37
H 0.04 2.97 3.91
C -3.90 0.42 -0.31
C 2.10 -1.98 -3.41
H 3.63 -1.28 0.04
C 3.20 -1.48 -0.93
C -2.27 0.49 -2.16
H -3.37 2.23 0.76
C -1.02 -0.14 -2.55
O 1.60 0.51 2.51
H -1.62 -0.08 0.98
H -4.40 -0.18 0.46
H 0.52 0.39 -0.66
H 3.85 -3.12 -3.84
H -3.81 -1.02 -1.95
N 1.23 -0.23 -0.30
H 4.85 -2.65 -1.60
C 1.94 -0.95 -1.23
H -4.66 1.01 -0.83
C 3.34 -2.52 -3.10

Rotational constants (GHz): 0.309, 0.144, 0.105

**Nc1cccc2c(B(O)O)nc(OC(=O)C3CCCCC3)nc12, C15H18BN3O4**

41
C15H18BN3O4
H -1.91 1.43 1.96
C -2.00 4.74 -0.16
H 3.80 -5.50 -1.33
N -0.15 -1.62 0.28
H -2.06 3.02 -1.45
C -2.20 2.13 1.17
H -1.27 5.26 0.47
O -0.83 -5.18 -0.34
N 4.71 -1.12 -0.39
C 3.41 -4.54 -1.03
O -0.54 0.85 -1.38
C -3.22 4.38 0.69
H -2.93 1.62 0.53
C 0.23 -2.85 -0.05
C 2.48 -2.03 -0.28
H -2.29 5.44 -0.95
H -2.14 3.84 2.47
H 5.54 -1.12 -0.95
H -1.66 -5.65 -0.29
H -2.12 -2.43 0.45
O -2.21 -3.37 0.28
O 0.35 0.59 0.68
H -3.98 3.95 0.05
H 1.40 -5.23 -0.81
H -3.65 5.28 1.14
C 4.30 -3.45 -0.94
B -0.99 -3.87 -0.04
C 0.79 -0.66 0.29
H -0.48 3.77 -1.35
N 2.05 -0.78 0.04
C 1.59 -3.12 -0.37
C -0.98 2.51 0.32
H 4.23 -0.23 -0.36
C -1.36 3.50 -0.77
H -3.72 3.09 2.36
H -0.23 2.94 0.98
C -2.84 3.37 1.78
H 5.35 -3.60 -1.16
C -0.39 1.25 -0.26
C 3.87 -2.20 -0.56
C 2.07 -4.40 -0.75

Rotational constants (GHz): 0.468, 0.134, 0.109

**Nc1cccc2cc3c(CO)nnc(Cl)c3nc12, C12H9ClN4O**

27
C12H9ClN4O
C -1.04 -0.54 -0.12
N 1.42 0.78 0.17
O -3.45 0.97 -3.47
C -2.83 0.36 -2.37
C -0.17 -0.91 0.91
C -0.68 0.48 -0.98
H 3.34 0.78 1.34
H 3.93 -0.19 2.62
C 0.89 2.15 -1.74
H -1.99 -1.06 -0.23
Cl 2.39 2.97 -1.58
H 2.37 -1.83 3.70
H -2.71 -0.71 -2.56
N 3.14 0.22 2.15
H -1.40 -2.49 1.75
H -3.47 0.46 -1.48
N -1.10 1.91 -2.87
C -0.46 -1.96 1.83
C 0.57 1.11 -0.79
H -2.84 1.64 -3.78
H 0.25 -3.06 3.50
C 1.07 -0.20 1.01
C 0.46 -2.26 2.80
C 1.68 -1.56 2.91
N 0.11 2.53 -2.70
C 2.00 -0.54 2.05
C -1.48 0.95 -2.07

Rotational constants (GHz): 0.567, 0.299, 0.196

**Nc1cccc2cnc(S(=O)(=O)[C@H]3OCO[C@H]4CCCC[C@H]34)nc12, C16H19N3O4S**

43
C16H19N3O4S
H -1.92 2.15 2.31
C 1.27 -3.17 -1.69
C 0.11 -1.28 -1.28
C 0.16 -3.94 -1.26
C -0.52 2.33 0.69
H 0.45 -0.35 3.15
H 0.52 2.62 0.56
H -1.95 5.33 -0.22
H -1.66 0.49 0.34
H 4.41 -3.40 -2.56
O -0.05 1.59 2.95
C 0.24 -5.35 -1.25
C -0.62 0.85 0.34
H 1.49 -7.02 -1.65
C 2.51 -5.19 -2.09
C -1.58 4.82 1.84
H -1.86 -3.73 -0.52
C -0.98 -3.21 -0.86
H -1.42 5.84 2.17
H -2.63 4.58 2.02
H -1.18 3.17 -1.19
N 3.49 -3.02 -2.59
H 0.36 4.15 2.55
C -1.42 3.24 -0.13
C -0.70 3.87 2.66
H 3.41 -5.70 -2.41
O -1.02 0.87 -2.25
C -0.21 0.27 2.55
H -0.26 5.03 0.15
H -0.94 3.92 3.72
O 0.18 0.07 1.20
C -1.28 4.69 0.35
C -0.87 2.45 2.17
N 1.23 -1.81 -1.68
C 1.41 -5.94 -1.65
O 1.32 1.05 -1.44
S 0.00 0.51 -1.32
H -1.26 -0.03 2.66
H -2.46 2.92 -0.03
H 3.40 -2.04 -2.37
N -1.02 -1.89 -0.87
C 2.47 -3.80 -2.12
H -0.61 -5.93 -0.92

Rotational constants (GHz): 0.595, 0.115, 0.109

**Nc1cccc2cnc(S(=O)(=O)[C@H]3OCO[C@H]4CCCC[C@@H]34)nc12, C16H19N3O4S**

43
C16H19N3O4S
O 0.10 -2.35 -1.23
H 0.99 -1.27 2.79
H 2.48 -2.01 0.24
O -1.25 -1.63 0.73
H 3.08 -3.45 2.36
C 2.62 -2.67 2.97
C -4.40 2.84 -3.59
O 2.66 0.78 2.07
H 1.32 2.28 1.93
H -6.09 0.55 -0.72
C -4.52 1.09 -1.90
H -6.21 2.19 -2.62
H 2.19 -3.17 3.84
S -0.39 -1.32 -0.36
C -2.38 1.74 -2.94
H -4.92 3.57 -4.19
C 1.06 -0.42 0.19
C -5.13 2.05 -2.69
H 4.47 -2.16 3.96
H 3.65 0.09 0.41
C 2.07 -1.28 0.94
H -0.36 2.07 -3.65
C 1.51 -2.00 2.17
C 3.20 -0.31 1.32
C 4.27 -0.96 2.18
H 4.99 -0.20 2.47
N -5.19 0.25 -1.06
O 0.61 0.66 0.97
C -3.04 2.70 -3.73
C -1.20 -0.07 -1.37
H -4.61 -0.24 -0.40
N -2.49 0.04 -1.22
H -2.47 3.30 -4.43
C 3.68 -1.66 3.39
H 0.77 -2.73 1.85
H 3.23 -0.92 4.05
C 1.71 1.47 1.32
H 2.17 1.86 0.40
C -3.11 0.95 -2.02
H 4.79 -1.69 1.55
N -0.39 0.60 -2.22
C -0.99 1.50 -2.97
H 1.51 -0.05 -0.74

Rotational constants (GHz): 0.616, 0.115, 0.108

**Nc1cccc2cnc(S(=O)(=O)[C@H]3OCO[C@@H]4CCCC[C@@H]43)nc12, C16H19N3O4S**

43
C16H19N3O4S
C -2.28 4.04 1.67
C -0.21 1.22 1.05
H 1.76 -0.17 -2.51
H -1.97 -1.24 -2.34
S 1.28 0.84 0.12
H -2.19 -0.36 3.07
H 0.70 -1.42 0.06
H 3.29 -3.94 -2.39
N -0.65 2.44 0.97
C -3.54 2.03 3.25
H -1.12 -2.33 -1.20
H 4.31 -2.89 -0.39
C 1.14 -2.21 -2.61
H -0.92 4.61 0.30
C 2.69 -3.83 -1.48
C -4.05 3.30 3.18
C 3.17 -1.37 -1.40
C 1.75 -1.04 -1.84
H 2.75 -4.77 -0.94
N -0.69 0.18 1.78
C -1.01 -1.52 -1.93
C 1.24 -3.54 -1.86
H 3.58 -0.55 -0.80
C -1.76 0.45 2.48
C -2.38 1.73 2.51
O 2.30 0.48 1.07
H -4.01 1.26 3.85
H 0.64 -3.52 -0.95
C 0.77 -0.67 -0.72
C -1.75 2.72 1.72
H -3.86 5.29 2.38
H 3.78 -1.44 -2.30
H -2.13 5.78 0.62
O -0.21 -1.92 -3.00
C -3.43 4.30 2.40
C 3.27 -2.69 -0.64
H 0.84 -4.33 -2.50
H -4.94 3.56 3.73
H 1.68 -2.31 -3.55
O -0.50 -0.38 -1.27
O 1.51 1.87 -0.83
N -1.61 4.98 0.94
H 2.73 -2.62 0.31

Rotational constants (GHz): 0.549, 0.123, 0.118